Conformers (calculated, isolated molecules, atoms numbered as in the SMILES, hydrogens last, machine-learned potential, ±0.1 kcal/mol)

**CS(=O)(=O)COC(=S)CCC(=O)O**

conformer: shape | ΔE (kcal/mol)
1: C1-S2-C5-O6 -46°; S2-C5-O6-C7 -155°; C5-O6-C7-S8 -5°; O6-C7-C9-C10 -78°; C7-C9-C10-C11 56°; hydrogen bond O13-H···O4 1.96 Å | 0.00
2: C1-S2-C5-O6 -64°; S2-C5-O6-C7 -171°; C5-O6-C7-S8 -15°; O6-C7-C9-C10 -83°; C7-C9-C10-C11 47°; hydrogen bond O13-H···O4 2.07 Å | 2.10
3: C1-S2-C5-O6 -69°; S2-C5-O6-C7 168°; C5-O6-C7-S8 1°; O6-C7-C9-C10 48°; C7-C9-C10-C11 58° | 2.70
4: C1-S2-C5-O6 -69°; S2-C5-O6-C7 -137°; C5-O6-C7-S8 -12°; O6-C7-C9-C10 -47°; C7-C9-C10-C11 84°; hydrogen bond O13-H···O3 1.98 Å | 3.43
5: C1-S2-C5-O6 60°; S2-C5-O6-C7 176°; C5-O6-C7-S8 1°; O6-C7-C9-C10 -77°; C7-C9-C10-C11 180° | 4.09

**C[C@H]1SCC[C@H]2CCCCC[C@H]21**

1: C1 on C2 equatorial; C7 on C6 equatorial; C11 on C12 axial | 0.00
2: C1 on C2 equatorial; C7 on C6 equatorial; C11 on C12 axial | 2.39
3: differs in other angles | 4.82
4: differs in other angles | 6.50
5: differs in other angles | 6.84

**C[C@H]1SCC[C@H]2CCCCC[C@@H]21**

1: C1 on C2 equatorial; C7 on C6 equatorial; C11 on C12 equatorial | 0.00
2: differs in other angles | 2.26
3: differs in other angles | 5.76

**C[C@H]1SCC[C@@H]2CCCCC[C@H]21**

1: C1 on C2 axial; C7 on C6 equatorial; C11 on C12 equatorial | 0.00
2: differs in other angles | 1.85
3: C1 on C2 axial; C7 on C6 equatorial; C11 on C12 equatorial | 2.74
4: differs in other angles | 3.85
5: differs in other angles | 4.11

**C[C@H]1SCC[C@@H]2CCCCC[C@@H]21**

conformer: shape; ΔE (kcal/mol)
1: differs in other angles; 0.00
2: differs in other angles; 2.25
3: differs in other angles; 3.12
4: differs in other angles; 4.08

**O=S(=O)(N[C@H]1CCS[C@H]1O)[C@H]1CN1**

conformer: shape | ΔE (kcal/mol)
1: O1-S2-N4-C5 -48°; S2-N4-C5-C6 154°; S8-C9-O10-H21 -37°; O1-S2-C11-C12 -44° | 0.00
2: O1-S2-N4-C5 152°; S2-N4-C5-C6 157°; S8-C9-O10-H21 -50°; O1-S2-C11-C12 -35° | 1.58
3: O1-S2-N4-C5 -47°; S2-N4-C5-C6 148°; S8-C9-O10-H21 -13°; O1-S2-C11-C12 -173° | 1.70
4: O1-S2-N4-C5 -171°; S2-N4-C5-C6 -176°; S8-C9-O10-H21 -166°; O1-S2-C11-C12 -36°; hydrogen bond O10-H···O3 2.13 Å | 3.57